Enthalpies of isomers (computed, gas phase, 298.15 K)

**C11H20N2S (±1 kJ/mol)**

| isomer | ΔH relative to the lowest isomer listed (kJ/mol) |
| --- | --- |
| C=C[C@]12CC[C@@](S)(CC)[C@@]1(NN)CC2 | 0 |
| C=C[C@]12CC[C@](S)(CC)[C@@]1(NN)CC2 | 2 |
| C=C[C@]12CC[C@@](S)(CC)[C@]1(NN)CC2 | 144 |
| C=C[C@]12CC[C@](S)(CC)[C@]1(NN)CC2 | 142 |

**C11H10FNO (±3 kJ/mol)**

| isomer | ΔH relative to the lowest isomer listed (kJ/mol) |
| --- | --- |
| N#Cc1ccc(C/C(O)=C/CF)cc1 | 0 |
| C#CCNC(=O)Cc1ccc(F)cc1 | 72 |
| C=C/C=C(\N)C(=O)c1ccc(F)cc1 | 10 |

**C8H6N2S (±2 kJ/mol)**

| isomer | ΔH relative to the lowest isomer listed (kJ/mol) |
| --- | --- |
| c1csc(-c2ccncn2)c1 | 2 |
| N#C/C=C/C=N/c1cccs1 | 120 |
| N#C/N=C/C=C/c1cccs1 | 120 |
| c1cnc(-c2cccs2)nc1 | 0 |
| N#CC(=S)Cc1ccncc1 | 96 |

**C9H10O (±0.8 kJ/mol)**

| isomer | ΔH relative to the lowest isomer listed (kJ/mol) |
| --- | --- |
| C#C/C=C/C=C/C=C\CO | 7 |
| C#C/C=C/C=C\C=C/CO | 14 |
| C#C/C=C/C=C\C=C\CO | 6 |
| C#C/C=C/C=C/C=C/CO | 0 |